Reaction enthalpies from bond strengths (computed, isolated molecules, 298.15 K, bond dissociation enthalpies in kJ/mol, ±2 kJ/mol)

O=P(O)(O)OCCCO + methane, C → methyl phosphate, COP(=O)(O)O + 1-propanol, CCCO; broken O-C in O=P(O)(O)OCCCO 412.0, C-H in methane, C 438.0; formed O-C in methyl phosphate, COP(=O)(O)O 381.5, C-H in 1-propanol, CCCO 424.7; ΔH 850.0 - 806.2 = 43.8 kJ/mol

O=P(O)(O)OCOc1ccccc1 + hydrogen chloride, Cl → O=P(O)(O)OC(Cl)Oc1ccccc1 + hydrogen, [H][H]; broken C-H in O=P(O)(O)OCOc1ccccc1 414.8, Cl-H in hydrogen chloride, Cl 431.1; formed C-Cl in O=P(O)(O)OC(Cl)Oc1ccccc1 349.4, H-H in hydrogen, [H][H] 435.4; ΔH 845.9 - 784.8 = 61.1 kJ/mol